Bond lengths and angles of NN[C@@]1(S(N)(=O)=O)N[C@]2(OC(F)(F)F)CCNC[C@@H]2C[C@@H]1F, computed (isolated molecules, atoms numbered as in the SMILES, hydrogens last)

{"bond": "N1-N2", "length_angstrom": 1.429}
{"bond": "N2-C3", "length_angstrom": 1.452}
{"bond": "C3-S4", "length_angstrom": 1.842}
{"bond": "S4-N5", "length_angstrom": 1.627}
{"bond": "S4=O6", "length_angstrom": 1.433}
{"bond": "S4=O7", "length_angstrom": 1.429}
{"bond": "C3-N8", "length_angstrom": 1.434}
{"bond": "N8-C9", "length_angstrom": 1.460}
{"bond": "C9-O10", "length_angstrom": 1.463}
{"bond": "O10-C11", "length_angstrom": 1.338}
{"bond": "C11-F12", "length_angstrom": 1.325}
{"bond": "C11-F13", "length_angstrom": 1.340}
{"bond": "C11-F14", "length_angstrom": 1.337}
{"bond": "C9-C15", "length_angstrom": 1.525}
{"bond": "C15-C16", "length_angstrom": 1.519}
{"bond": "C16-N17", "length_angstrom": 1.458}
{"bond": "N17-C18", "length_angstrom": 1.456}
{"bond": "C18-C19", "length_angstrom": 1.529}
{"bond": "C19-C20", "length_angstrom": 1.536}
{"bond": "C20-C21", "length_angstrom": 1.521}
{"bond": "C21-F22", "length_angstrom": 1.402}
{"bond": "C21-C3", "length_angstrom": 1.524}
{"bond": "C19-C9", "length_angstrom": 1.532}

{"angle": "N1-N2-C3", "value_degrees": 113.6}
{"angle": "N2-C3-S4", "value_degrees": 107.7}
{"angle": "N2-C3-N8", "value_degrees": 113.0}
{"angle": "N2-C3-C21", "value_degrees": 109.3}
{"angle": "S4-C3-N8", "value_degrees": 104.2}
{"angle": "S4-C3-C21", "value_degrees": 112.4}
{"angle": "N8-C3-C21", "value_degrees": 110.1}
{"angle": "C3-S4-N5", "value_degrees": 110.5}
{"angle": "C3-S4-O6", "value_degrees": 103.5}
{"angle": "C3-S4-O7", "value_degrees": 107.3}
{"angle": "N5-S4-O6", "value_degrees": 106.7}
{"angle": "N5-S4-O7", "value_degrees": 107.6}
{"angle": "O6-S4-O7", "value_degrees": 121.0}
{"angle": "C3-N8-C9", "value_degrees": 118.8}